**Isomers, calculated (isolated molecules, 298.15 K, ±3 kJ/mol)**

**C9H18O2**

isomer,relative enthalpy (kJ/mol)
CC(C)(C)O[C@H]1CCCCO1,3.6
C[C@H]1COC[C@H](C(C)(C)O)C1,0.0
CCO[C@H]1CCCC[C@@H]1CO,8.6
CCO[C@H]1CCCC[C@@H](O)C1,30.9

**C14H15NO3**

isomer,relative enthalpy (kJ/mol)
C=C[C@H](O/C=C\c1ccc([N+](=O)[O-])cc1)C1CC1,515.3
CO/C(Cc1ccco1)=N/COc1ccccc1,198.8
O=[N+]([O-])c1ccc(/C=C/C=C/C=C/CCO)cc1,429.4
O=C[C@H](/C=C/C1CCC1)c1ccc([N+](=O)[O-])cc1,458.5
C=CC[C@H](/C=C/c1ccc([N+](=O)[O-])cc1)OC=C,493.0
N#Cc1ccc(COC(=O)OCC2CCC2)cc1,116.5
C=CO[C@H](/C=C/C(=C)C)c1ccc([N+](=O)[O-])cc1,475.9
C=C[C@H](O/C=C\C1CC1)c1ccc([N+](=O)[O-])cc1,534.6
COc1ccc(CNC(=O)Cc2ccco2)cc1,107.5
O=C[C@H](/C=C/c1ccc([N+](=O)[O-])cc1)C1CCC1,444.3
O=C1[C@H](c2ccc([N+](=O)[O-])cc2)CC[C@H]1C1CC1,374.8
CC(C)CC(=O)OC(=O)Cc1ccc(C#N)cc1,0.0